Distorted molecules: calculated positions (bohr), relaxed positions (bohr), forces (hartree/bohr, ±0.00018) and work on the way back, half of force times distance (hartree); atoms in the order of the SMILES, hydrogens last

**C#C/C=C\[C@H]1C[C@H]1CC(=O)O**

{"atoms": ["C", "C", "C", "C", "C", "C", "C", "C", "C", "O", "O", "H", "H", "H", "H", "H", "H", "H", "H", "H", "H"],
 "positions": [[5.41, -0.371, 6.354], [5.188, -0.667, 4.101], [4.968, -1.041, 1.442], [3.015, -0.195, 0.059], [0.862, 1.226, 1.073], [-0.498, 3.117, -0.588], [-1.804, 0.73, 0.153], [-2.336, -1.269, -1.786], [-4.903, -0.937, -2.97], [-6.545, 0.45, -2.237], [-5.192, -2.454, -5.003], [5.603, -0.114, 8.333], [6.484, -2.06, 0.529], [3.053, -0.653, -2.354], [1.024, 1.709, 3.05], [0.149, 3.269, -2.52], [-1.099, 4.871, 0.261], [-3.253, 0.911, 1.581], [-0.943, -1.272, -3.303], [-2.289, -3.16, -0.96], [-6.886, -2.167, -5.616]],
 "relaxed_positions": [[5.41, -0.371, 6.354], [5.188, -0.667, 4.101], [4.968, -1.041, 1.442], [3.015, -0.195, 0.059], [0.862, 1.226, 1.073], [-0.498, 3.117, -0.588], [-1.804, 0.73, 0.153], [-2.336, -1.269, -1.786], [-4.903, -0.937, -2.97], [-6.545, 0.45, -2.237], [-5.192, -2.454, -5.003], [5.603, -0.114, 8.333], [6.484, -2.06, 0.529], [3.047, -0.576, -1.952], [1.024, 1.709, 3.05], [0.149, 3.269, -2.52], [-1.099, 4.871, 0.261], [-3.253, 0.911, 1.581], [-0.943, -1.272, -3.303], [-2.289, -3.16, -0.96], [-6.886, -2.167, -5.616]],
 "forces": [[0.0, -0.0001, -0.0002], [-0.0009, 0.0003, -0.0008], [0.001, -0.0012, -0.0045], [0.0015, -0.0134, -0.0692], [-0.0008, -0.0006, -0.005], [-0.0005, 0.0005, 0.0005], [-0.0004, 0.0005, 0.0], [-0.0006, 0.0002, -0.0014], [0.0003, -0.0004, 0.0003], [-0.0002, 0.0002, -0.0001], [0.0, 0.0003, 0.0002], [0.0001, 0.0001, 0.0003], [0.0001, 0.0, 0.0002], [-0.0006, 0.0151, 0.0788], [0.0009, -0.0004, 0.0002], [0.0004, -0.0002, 0.0], [0.0, -0.0002, 0.0], [0.0002, -0.0001, 0.0], [-0.0004, -0.0001, 0.0004], [0.0, -0.0003, 0.0002], [0.0002, -0.0001, 0.0001]],
 "work": [[0.0], [0.0], [0.0], [0.0], [0.0], [0.0], [0.0], [0.0], [0.0], [0.0], [0.0], [0.0], [0.0], [0.0164], [0.0], [0.0], [0.0], [0.0], [0.0], [0.0], [0.0]]}

Sum of the work: 0.0164 hartree. Energy above the relaxed shape: 0.0201 hartree

**COC(CN)(CN)OC**

{"atoms": ["C", "O", "C", "C", "N", "C", "N", "O", "C", "H", "H", "H", "H", "H", "H", "H", "H", "H", "H", "H", "H", "H", "H"],
 "positions": [[-0.125, 1.152, -3.945], [-0.215, -0.676, -2.033], [0.246, 0.205, 0.441], [0.115, -2.038, 2.175], [-2.423, -3.224, 2.071], [-1.635, 2.355, 1.224], [-4.316, 1.914, 0.757], [2.679, 1.362, 0.516], [4.725, -0.07, -0.025], [-0.231, 0.19, -5.754], [1.613, 2.241, -3.992], [-1.665, 2.498, -3.852], [0.491, -1.448, 4.026], [1.646, -3.389, 1.538], [-2.739, -3.858, 0.31], [-2.475, -4.782, 3.234], [-1.252, 2.703, 3.241], [-1.059, 4.023, 0.233], [-4.69, 0.241, 1.603], [-4.624, 1.768, -1.108], [5.246, -1.314, 1.527], [6.276, 1.259, -0.466], [4.345, -1.233, -1.676]],
 "relaxed_positions": [[-0.127, 1.153, -3.979], [-0.252, -0.676, -2.026], [0.226, 0.261, 0.43], [0.119, -2.058, 2.135], [-2.379, -3.238, 2.083], [-1.61, 2.371, 1.207], [-4.283, 1.936, 0.781], [2.614, 1.434, 0.573], [4.733, -0.079, -0.063], [-0.243, 0.118, -5.746], [1.646, 2.2, -3.908], [-1.69, 2.495, -3.882], [0.524, -1.433, 4.055], [1.623, -3.348, 1.547], [-2.718, -3.874, 0.311], [-2.394, -4.759, 3.235], [-1.299, 2.729, 3.212], [-1.027, 4.084, 0.223], [-4.764, 0.275, 1.598], [-4.619, 1.718, -1.089], [5.302, -1.296, 1.5], [6.266, 1.224, -0.476], [4.354, -1.236, -1.724]],
 "forces": [[0.0025, 0.0064, -0.0129], [-0.0019, -0.0112, 0.0059], [-0.0014, 0.0239, -0.009], [0.0007, -0.039, -0.0383], [0.0086, -0.0043, 0.0171], [0.0095, -0.0111, 0.003], [0.014, 0.0024, 0.017], [-0.047, 0.0313, 0.0203], [0.0312, -0.0157, -0.0151], [-0.003, -0.0047, 0.0014], [0.0052, -0.0001, 0.0067], [-0.0059, 0.0022, 0.0022], [0.0057, 0.0088, 0.0273], [-0.0144, 0.0118, 0.0093], [0.0002, -0.0013, -0.0067], [0.0018, 0.0121, -0.0079], [-0.0063, -0.0005, -0.0064], [0.0048, 0.0107, -0.005], [-0.0077, -0.0024, -0.0055], [-0.0019, -0.0045, -0.005], [0.0057, -0.0005, 0.0024], [-0.0052, -0.0101, 0.0038], [0.0048, -0.0041, -0.0047]],
 "work": [[0.0002], [0.0001], [0.0007], [0.0012], [0.0003], [0.0], [0.0005], [0.0032], [0.0005], [0.0002], [0.0004], [0.0], [0.0006], [0.0004], [0.0], [0.0002], [0.0002], [0.0004], [0.0003], [0.0001], [0.0001], [0.0002], [0.0001]]}

Sum of the work: 0.0099 hartree. Energy above the relaxed shape: 0.0097 hartree

**C=CCSC(=O)CCC(=O)O**

{"atoms": ["C", "C", "C", "S", "C", "O", "C", "C", "C", "O", "O", "H", "H", "H", "H", "H", "H", "H", "H", "H", "H"],
 "positions": [[5.739, -2.426, -2.442], [5.639, -2.478, 0.071], [3.408, -3.426, 1.513], [1.825, -0.908, 3.22], [0.0, 0.352, 0.715], [-0.122, -0.594, -1.357], [-1.355, 2.773, 1.42], [-3.619, 3.346, -0.007], [-5.584, 1.442, -0.191], [-5.746, -0.166, 1.407], [-7.33, 1.762, -2.013], [7.387, -1.717, -3.418], [4.163, -3.071, -3.571], [7.211, -1.778, 1.181], [2.014, -4.284, 0.271], [3.954, -4.782, 2.96], [-2.04, 2.618, 3.354], [0.049, 4.284, 1.379], [-4.294, 5.207, -0.019], [-2.825, 3.363, -2.346], [-8.601, 0.485, -1.735]],
 "relaxed_positions": [[5.739, -2.426, -2.442], [5.639, -2.478, 0.071], [3.408, -3.426, 1.513], [1.825, -0.908, 3.22], [0.0, 0.352, 0.715], [-0.122, -0.594, -1.357], [-1.355, 2.773, 1.42], [-3.487, 3.35, -0.398], [-5.584, 1.442, -0.191], [-5.746, -0.166, 1.407], [-7.33, 1.762, -2.013], [7.387, -1.717, -3.418], [4.163, -3.071, -3.571], [7.211, -1.778, 1.181], [2.014, -4.284, 0.271], [3.954, -4.782, 2.96], [-2.04, 2.618, 3.354], [0.049, 4.284, 1.379], [-4.294, 5.207, -0.019], [-2.825, 3.363, -2.346], [-8.601, 0.485, -1.735]],
 "forces": [[0.0005, 0.0003, -0.0003], [0.0002, 0.0001, 0.0003], [-0.0006, 0.0005, -0.0006], [-0.0005, 0.0009, -0.0002], [-0.0033, -0.0016, -0.005], [0.0001, 0.0007, 0.0014], [0.0092, -0.0056, 0.0427], [0.0371, 0.0035, -0.1445], [-0.0204, -0.0049, 0.0279], [-0.0048, -0.0186, 0.0001], [0.0072, 0.0034, -0.002], [-0.0003, -0.0002, 0.0002], [-0.0002, 0.0, -0.0001], [0.0, -0.0001, -0.0001], [0.0001, 0.0, -0.0001], [0.0001, -0.0002, 0.0005], [0.0121, -0.0038, 0.0098], [-0.0034, 0.0009, -0.0019], [-0.0124, 0.0257, 0.013], [-0.022, -0.0002, 0.0583], [0.0013, -0.0009, 0.0006]],
 "work": [[0.0], [0.0], [0.0], [0.0], [0.0], [0.0], [0.0], [0.0307], [0.0], [0.0], [0.0], [0.0], [0.0], [0.0], [0.0], [0.0], [0.0], [0.0], [0.0], [0.0], [0.0]]}

Sum of the work: 0.0307 hartree. Energy above the relaxed shape: 0.0362 hartree